**Computed bond dissociation enthalpy by substituent (gas phase, 298.15 K, ±2 kJ/mol)**

substituent,molecule,product,bond dissociation enthalpy (kJ/mol)
hydroxy,CN(C)CS(=O)(=O)NCO,CN(C)[CH]S(=O)(=O)NCO + [H],390
methylthio,CSCNS(=O)(=O)CN(C)C,CSCNS(=O)(=O)[CH]N(C)C + [H],380
fluoro,CN(C)CS(=O)(=O)NCF,CN(C)[CH]S(=O)(=O)NCF + [H],383
benzyl,CN(C)CS(=O)(=O)NCCc1ccccc1,CN(C)[CH]S(=O)(=O)NCCc1ccccc1 + [H],381
amino,CN(C)CS(=O)(=O)NCN,CN(C)[CH]S(=O)(=O)NCN + [H],382
ethynyl,C#CCNS(=O)(=O)CN(C)C,C#CCNS(=O)(=O)[CH]N(C)C + [H],376
vinyl,C=CCNS(=O)(=O)CN(C)C,C=CCNS(=O)(=O)[CH]N(C)C + [H],377
H,CNS(=O)(=O)CN(C)C,CNS(=O)(=O)[CH]N(C)C + [H],380
phenyl,CN(C)CS(=O)(=O)NCc1ccccc1,CN(C)[CH]S(=O)(=O)NCc1ccccc1 + [H],382
bromo,CN(C)CS(=O)(=O)NCBr,CN(C)[CH]S(=O)(=O)NCBr + [H],373
methoxycarbonyl,COC(=O)CNS(=O)(=O)CN(C)C,COC(=O)CNS(=O)(=O)[CH]N(C)C + [H],367
dimethylamino,CN(C)CNS(=O)(=O)CN(C)C,CN(C)[CH]S(=O)(=O)NCN(C)C + [H],387
acetoxy,CC(=O)OCNS(=O)(=O)CN(C)C,CC(=O)OCNS(=O)(=O)[CH]N(C)C + [H],371
acetamido,CC(=O)NCNS(=O)(=O)CN(C)C,CC(=O)NCNS(=O)(=O)[CH]N(C)C + [H],384
trifluoromethyl,CN(C)CS(=O)(=O)NCC(F)(F)F,CN(C)[CH]S(=O)(=O)NCC(F)(F)F + [H],382
formyl,CN(C)CS(=O)(=O)NCC=O,CN(C)[CH]S(=O)(=O)NCC=O + [H],381
cyclopropyl,CN(C)CS(=O)(=O)NCC1CC1,CN(C)[CH]S(=O)(=O)NCC1CC1 + [H],384
cyano,CN(C)CS(=O)(=O)NCC#N,CN(C)[CH]S(=O)(=O)NCC#N + [H],376
tert-butyl,CN(C)CS(=O)(=O)NCC(C)(C)C,CN(C)[CH]S(=O)(=O)NCC(C)(C)C + [H],377
acetyl,CC(=O)CNS(=O)(=O)CN(C)C,CC(=O)CNS(=O)(=O)[CH]N(C)C + [H],383
chloro,CN(C)CS(=O)(=O)NCCl,CN(C)[CH]S(=O)(=O)NCCl + [H],375
hydroxymethyl,CN(C)CS(=O)(=O)NCCO,CN(C)[CH]S(=O)(=O)NCCO + [H],383
methyl,CCNS(=O)(=O)CN(C)C,CCNS(=O)(=O)[CH]N(C)C + [H],377
methoxy,COCNS(=O)(=O)CN(C)C,COCNS(=O)(=O)[CH]N(C)C + [H],385
carboxy,CN(C)CS(=O)(=O)NCC(=O)O,CN(C)[CH]S(=O)(=O)NCC(=O)O + [H],390
aminomethyl,CN(C)CS(=O)(=O)NCCN,CN(C)[CH]S(=O)(=O)NCCN + [H],388
ethyl,CCCNS(=O)(=O)CN(C)C,CCCNS(=O)(=O)[CH]N(C)C + [H],380
methylsulfonyl,CN(C)CS(=O)(=O)NCS(C)(=O)=O,CN(C)[CH]S(=O)(=O)NCS(C)(=O)=O + [H],376
isopropyl,CC(C)CNS(=O)(=O)CN(C)C,CC(C)CNS(=O)(=O)[CH]N(C)C + [H],380
carbamoyl,CN(C)CS(=O)(=O)NCC(N)=O,CN(C)[CH]S(=O)(=O)NCC(N)=O + [H],381
nitro,CN(C)CS(=O)(=O)NC[N+](=O)[O-],CN(C)[CH]S(=O)(=O)NC[N+](=O)[O-] + [H],380
mercapto,CN(C)CS(=O)(=O)NCS,CN(C)[CH]S(=O)(=O)NCS + [H],391

substituent,molecule,product,bond dissociation enthalpy (kJ/mol)
hydroxymethyl,OCCSCCO,OC[CH]SCCO + [H],394
cyclopropyl,OCCSCC1CC1,OCCS[CH]C1CC1 + [H],385
methoxycarbonyl,COC(=O)CSCCO,COC(=O)[CH]SCCO + [H],372
cyclobutyl,OCCSCC1CCC1,OCCS[CH]C1CCC1 + [H],386
mercapto,OCCSCS,OCCS[CH]S + [H],379
methylthio,CSCSCCO,CS[CH]SCCO + [H],377
nitro,O=[N+]([O-])CSCCO,O=[N+]([O-])[CH]SCCO + [H],378
fluoro,OCCSCF,OCCS[CH]F + [H],406
chloro,OCCSCCl,OCCS[CH]Cl + [H],384
aminomethyl,NCCSCCO,NC[CH]SCCO + [H],392
tert-butyl,CC(C)(C)CSCCO,CC(C)(C)[CH]SCCO + [H],390
ethynyl,C#CCSCCO,C#C[CH]SCCO + [H],347
carboxymethyl,O=C(O)CCSCCO,O=C(O)C[CH]SCCO + [H],389
cyano,N#CCSCCO,N#C[CH]SCCO + [H],361
carboxy,O=C(O)CSCCO,O=C(O)[CH]SCCO + [H],358
dimethylamino,CN(C)CSCCO,CN(C)[CH]SCCO + [H],369
bromo,OCCSCBr,OCCS[CH]Br + [H],392
amino,NCSCCO,N[CH]SCCO + [H],380
methylsulfonyl,CS(=O)(=O)CSCCO,CS(=O)(=O)[CH]SCCO + [H],394
phenyl,OCCSCc1ccccc1,OCCS[CH]c1ccccc1 + [H],353
acetamido,CC(=O)NCSCCO,CC(=O)N[CH]SCCO + [H],378
carbamoyl,NC(=O)CSCCO,NC(=O)[CH]SCCO + [H],383
benzyl,OCCSCCc1ccccc1,OCCS[CH]Cc1ccccc1 + [H],388
H,CSCCO,[CH2]SCCO + [H],393
vinyl,C=CCSCCO,C=C[CH]SCCO + [H],339
isopropyl,CC(C)CSCCO,CC(C)[CH]SCCO + [H],389
methoxy,COCSCCO,CO[CH]SCCO + [H],394
formyl,O=CCSCCO,O=C[CH]SCCO + [H],356
acetyl,CC(=O)CSCCO,CC(=O)[CH]SCCO + [H],366
methyl,CCSCCO,C[CH]SCCO + [H],388
acetoxy,CC(=O)OCSCCO,CC(=O)O[CH]SCCO + [H],400
trifluoromethyl,OCCSCC(F)(F)F,OCCS[CH]C(F)(F)F + [H],394
hydroxy,OCCSCO,O[CH]SCCO + [H],391
ethyl,CCCSCCO,CC[CH]SCCO + [H],388

substituent,molecule,product,bond dissociation enthalpy (kJ/mol)
isopropenyl,C=C(C)c1ccnc(CC)n1,C=C(C)c1c[c]nc(CC)n1 + [H],444
phenyl,CCc1nccc(-c2ccccc2)n1,CCc1n[c]cc(-c2ccccc2)n1 + [H],445
benzyl,CCc1nccc(Cc2ccccc2)n1,CCc1n[c]cc(Cc2ccccc2)n1 + [H],444
methoxycarbonyl,CCc1nccc(C(=O)OC)n1,CCc1n[c]cc(C(=O)OC)n1 + [H],447
amino,CCc1nccc(N)n1,CCc1n[c]cc(N)n1 + [H],447
dimethylamino,CCc1nccc(N(C)C)n1,CCc1n[c]cc(N(C)C)n1 + [H],446
isopropyl,CCc1nccc(C(C)C)n1,CCc1n[c]cc(C(C)C)n1 + [H],444
formyl,CCc1nccc(C=O)n1,CCc1n[c]cc(C=O)n1 + [H],447
H,CCc1ncccn1,CCc1n[c]ccn1 + [H],444
trifluoromethyl,CCc1nccc(C(F)(F)F)n1,CCc1n[c]cc(C(F)(F)F)n1 + [H],447
methylsulfinyl,CCc1nccc(S(C)=O)n1,CCc1n[c]cc(S(C)=O)n1 + [H],446
bromo,CCc1nccc(Br)n1,CCc1n[c]cc(Br)n1 + [H],447
acetoxy,CCc1nccc(OC(C)=O)n1,CCc1n[c]cc(OC(C)=O)n1 + [H],450
methylsulfonyl,CCc1nccc(S(C)(=O)=O)n1,CCc1n[c]cc(S(C)(=O)=O)n1 + [H],447
aminomethyl,CCc1nccc(CN)n1,CCc1n[c]cc(CN)n1 + [H],445
hydroxy,CCc1nccc(O)n1,CCc1n[c]cc(O)n1 + [H],450